## Electron affinities of radicals, computed (gas phase, 298.15 K, ±0.5 kcal/mol)

radical	anion	electron affinity (kcal/mol)
[CH2]C(=O)Oc1cccc(C(=O)OCC2CC2)c1	[CH2-]C(=O)Oc1cccc(C(=O)OCC2CC2)c1	53.7
CN(C)[CH]C(=O)CC(O)OC(F)(F)F	CN(C)[CH-]C(=O)CC(O)OC(F)(F)F	44.8
C=CC=CC(=O)c1ccc([NH])cc1	C=CC=CC(=O)c1ccc([NH-])cc1	57.5
[CH2]S(=O)CC(Br)C(=O)O	[CH2-]S(=O)CC(Br)C(=O)O	57.1
CS(=O)C[C](Br)C(=O)O	CS(=O)C[C-](Br)C(=O)O	63.4
CS(=O)CC(Br)C([O])=O	CS(=O)CC(Br)C(=O)[O-]	98.7